## Calculated vibrations of C#CC[C@H]1O[C@@H]1C#C, C7H6O (gas phase, harmonic)

Vibrational wavenumbers, cm⁻¹: 61, 99, 161, 185, 304, 337, 374, 469, 525, 553, 646, 652, 661, 677, 829, 851, 958, 965, 1024, 1076, 1116, 1148, 1231, 1275, 1327, 1363, 1481, 1489, 2180, 2184, 3054, 3099, 3148, 3153, 3464, 3464
Zero-point energy: 272.6 kJ/mol
Entropy at 298.15 K (vibrations below 60 cm^-1 counted as 60): 373.4 J/(mol K)
Rotational constants (GHz): 4.058, 1.177, 0.955